A distorted molecule, calculated positions (Å), relaxed positions (Å), forces (eV/Å, ±0.009) and work on the way back, half of force times distance (eV). Atoms in the order of the SMILES, hydrogens last

**C[S@@](=O)C[C@@H](CN)C(F)F**

21
positions, relaxed positions, forces, work
C 2.795 -0.565 -1.330 2.795 -0.565 -1.330 0.020 0.031 -0.062 0.000
S 1.254 0.348 -1.431 1.254 0.348 -1.431 0.114 -0.058 0.059 0.000
O 0.360 -0.453 -2.310 0.360 -0.453 -2.310 -0.021 -0.022 -0.017 0.000
C 0.745 0.030 0.272 0.745 0.030 0.272 -0.107 1.316 0.054 0.000
C -0.491 0.928 0.653 -0.517 0.799 0.655 -1.884 -9.798 0.270 0.657
C -1.710 0.509 -0.262 -1.710 0.509 -0.262 0.309 1.073 0.086 0.000
N -1.915 -0.931 -0.394 -1.915 -0.931 -0.394 0.417 0.161 0.208 0.000
C -0.878 0.446 2.081 -0.878 0.446 2.081 0.456 1.368 -0.722 0.000
F -1.888 1.246 2.513 -1.888 1.246 2.513 -0.206 -0.038 0.287 0.000
F 0.181 0.675 2.911 0.181 0.675 2.911 0.032 -0.117 0.269 0.000
H 3.463 -0.079 -0.622 3.463 -0.079 -0.622 -0.001 0.004 -0.002 0.000
H 2.575 -1.587 -1.030 2.575 -1.587 -1.030 -0.005 -0.016 0.009 0.000
H 3.230 -0.552 -2.325 3.230 -0.552 -2.325 0.010 -0.016 -0.001 0.000
H 1.576 0.319 0.915 1.576 0.319 0.915 0.128 -0.085 -0.053 0.000
H 0.587 -1.048 0.344 0.587 -1.048 0.344 -0.347 0.170 0.108 0.000
H -0.307 1.871 0.642 -0.307 1.871 0.642 1.177 5.943 -0.067 0.000
H -2.595 0.957 0.187 -2.595 0.957 0.187 -0.050 -0.034 -0.067 0.000
H -1.545 1.002 -1.223 -1.545 1.002 -1.223 -0.141 -0.051 -0.083 0.000
H -2.878 -1.125 -0.626 -2.878 -1.125 -0.626 0.014 0.088 0.043 0.000
H -1.349 -1.267 -1.166 -1.349 -1.267 -1.166 -0.004 0.017 0.030 0.000
H -1.188 -0.591 2.199 -1.188 -0.591 2.199 0.086 0.064 -0.352 0.000

Sum of the work: 0.657 eV. Energy above the relaxed shape: 0.604 eV